## Calculated electron affinities of radicals (isolated molecules, 298.15 K, ±1.9 kJ/mol)

{"radical": "[O]P(=O)(O)C=CCF", "anion": "O=P([O-])(O)C=CCF", "electron_affinity_kj_per_mol": 426.1}
{"radical": "[O]P(=O)(O)C=CCS", "anion": "O=P([O-])(O)C=CCS", "electron_affinity_kj_per_mol": 431.8}
{"radical": "O=P(O)(O)C=CC[S]", "anion": "O=P(O)(O)C=CC[S-]", "electron_affinity_kj_per_mol": 300.3}